**Enthalpies of isomers (computed, gas phase, 298.15 K, machine-learned potential, ±0.2 kcal/mol)**

**C9H13NO**

isomer: ΔH relative to the lowest isomer listed (kcal/mol)
- C=CO[C@@H](C#CC)/C=C/CN: 0.0
- C=CO[C@@H](C#CC)/C=C\CN: 1.8

**C12H20Cl2F4N2O2S2**

- C[C@@H](CS(C)(=O)=O)N1[C@H](Cl)SC[C@@H](Cl)[C@@]1(CN)C(F)(F)CC(F)F: 0.0
- C[C@@H](CS(C)(=O)=O)N1[C@@H](Cl)SC[C@H](Cl)[C@@]1(CN)C(F)(F)CC(F)F: 1.3
- C[C@@H](CS(C)(=O)=O)N1[C@@H](Cl)SC[C@H](Cl)[C@]1(CN)C(F)(F)CC(F)F: 2.8

**C9H10BrNO**

- COc1ccc(C/N=C\Br)cc1: 0.0
- COc1ccc(C/N=C/Br)cc1: 3.5